Bonds broken and formed, computed (gas phase, 298.15 K, bond dissociation enthalpies in kcal/mol, machine-learned potential, ±0.5 kcal/mol)

Cn1nnnc1N + C → CN + Cn1cnnn1: ΔH 14.5 kcal/mol
  broken: N-C in Cn1nnnc1N 114.8, C-H in C 104.7
  formed: N-C in CN 84.2, C-H in Cn1cnnn1 120.8